Tautomeric equilibria (computed, gas phase, 298.15 K, ±0.5 kcal/mol):

tautomer A: tautomer B, ΔH (A to B) (kcal/mol), ΔG (A to B) (kcal/mol)
CC(C)N1CCOC(=[N+]([O-])O)C1: CC(C)N1CCOC([N+](=O)[O-])C1, -16.3, -15.7